Computed dissociation curves of C#CCCCCl and methanol, CO, C···O (gas phase, molecules kept rigid in the shapes that they have in contact, zero with the same shapes far apart, from a machine-learned potential, ±0.1 kcal/mol)

| distance (Å) | energy (kcal/mol) |
| --- | --- |
| 2.79 | -1.4 |
| 2.99 | -3.3 |
| 3.19 | -3.7 |
| 3.39 | -3.5 |
| 3.59 | -3.0 |
| 3.89 | -2.2 |
| 4.19 | -1.6 |
| 4.69 | -0.9 |
| 5.19 | -0.6 |
| 6.19 | -0.2 |
| 7.19 | -0.1 |
| 9.19 | 0.0 |